Reaction energies, computed (gas phase, 298.15 K, machine-learned potential, ±0.6 kcal/mol):

reaction: type | heat of reaction (kcal/mol) | Gibbs energy of reaction (kcal/mol)
- C[Si](C)(C)N1C=CNC=C1 + water, O ⇌ C[Si](C)(C)N1C=CNC(O)C1: addition of water to the C=C bond | -15.1 | -3.0
- C[Si](C)(C)N1C=CNC=C1 + hydrogen bromide, Br ⇌ C[Si](C)(C)N1C=CNC(Br)C1: addition of hydrogen bromide to the C=C bond | -19.9 | -8.2
- Clc1ccc(N2C=CNC=C2)cc1 + bromine, BrBr ⇌ Clc1ccc(N2C=CNC(Br)C2Br)cc1: addition of bromine to the C=C bond | -34.6 | -22.7
- Clc1ccc(N2C=CNC=C2)cc1 + nitric acid, O[N+](=O)[O-] ⇌ O=[N+]([O-])c1cc(Cl)ccc1N1C=CNC=C1 + water, O: nitration of the aromatic ring with nitric acid | -23.7 | -21.9
- FC(F)(F)N1C=CNC=C1 + water, O ⇌ OC1CNC=CN1C(F)(F)F: addition of water to the C=C bond | -13.7 | -1.7
- FC(F)(F)N1C=CNC=C1 + hydrogen bromide, Br ⇌ FC(F)(F)N1C=CNC(Br)C1: addition of hydrogen bromide to the C=C bond | -18.0 | -6.9